Computed effects of one substituent (gas phase, 298.15 K, ±0.02 eV)

Bond dissociation enthalpy:

substituent,molecule,product,bond dissociation enthalpy (eV)
vinyl,C=CCC#CCBr,[CH2]C=C + [C]#CCBr,4.825
ethynyl,C#CCC#CCBr,C#C[CH2] + [C]#CCBr,4.839
phenyl,BrCC#CCc1ccccc1,[C]#CCBr + [CH2]c1ccccc1,4.883
cyano,N#CCC#CCBr,[CH2]C#N + [C]#CCBr,4.967
acetamido,CC(=O)NCC#CCBr,[CH2]NC(C)=O + [C]#CCBr,5.081
dimethylamino,CN(C)CC#CCBr,[CH2]N(C)C + [C]#CCBr,5.083
formyl,O=CCC#CCBr,[CH2]C=O + [C]#CCBr,5.084
methylthio,CSCC#CCBr,[CH2]SC + [C]#CCBr,5.092
mercapto,SCC#CCBr,[CH2]S + [C]#CCBr,5.097
amino,NCC#CCBr,[CH2]N + [C]#CCBr,5.108
acetyl,CC(=O)CC#CCBr,[CH2]C(C)=O + [C]#CCBr,5.178
carboxy,O=C(O)CC#CCBr,[CH2]C(=O)O + [C]#CCBr,5.179
methoxycarbonyl,COC(=O)CC#CCBr,[CH2]C(=O)OC + [C]#CCBr,5.187
methoxy,COCC#CCBr,[CH2]OC + [C]#CCBr,5.220
hydroxy,OCC#CCBr,[CH2]O + [C]#CCBr,5.220
nitro,O=[N+]([O-])CC#CCBr,[CH2][N+](=O)[O-] + [C]#CCBr,5.231
chloro,ClCC#CCBr,[CH2]Cl + [C]#CCBr,5.233
acetoxy,CC(=O)OCC#CCBr,[CH2]OC(C)=O + [C]#CCBr,5.288
bromo,BrCC#CCBr,[CH2]Br + [C]#CCBr,5.316
cyclopropyl,BrCC#CCC1CC1,[C]#CCBr + [CH2]C1CC1,5.346
carbamoyl,NC(=O)CC#CCBr,[CH2]C(N)=O + [C]#CCBr,5.356
fluoro,FCC#CCBr,[CH2]F + [C]#CCBr,5.358
methyl,CCC#CCBr,[CH2]C + [C]#CCBr,5.441
trifluoromethyl,FC(F)(F)CC#CCBr,[CH2]C(F)(F)F + [C]#CCBr,5.472
ethyl,CCCC#CCBr,[CH2]CC + [C]#CCBr,5.479
isopropyl,CC(C)CC#CCBr,[CH2]C(C)C + [C]#CCBr,5.501
H,CC#CCBr,[CH3] + [C]#CCBr,5.502
methylsulfonyl,CS(=O)(=O)CC#CCBr,[CH2]S(C)(=O)=O + [C]#CCBr,5.508
benzyl,BrCC#CCCc1ccccc1,[C]#CCBr + [CH2]Cc1ccccc1,5.513
aminomethyl,NCCC#CCBr,[CH2]CN + [C]#CCBr,5.515
hydroxymethyl,OCCC#CCBr,[CH2]CO + [C]#CCBr,5.521
tert-butyl,CC(C)(C)CC#CCBr,[CH2]C(C)(C)C + [C]#CCBr,5.546

Deprotonation enthalpy:

substituent,molecule,product,deprotonation enthalpy (eV)
carboxy,NC(=O)CC(O)CC(=O)O,NC(=O)[CH-]C(O)CC(=O)O,15.251
nitro,NC(=O)CC(O)C[N+](=O)[O-],NC(=O)[CH-]C(O)C[N+](=O)[O-],15.371
methylsulfonyl,CS(=O)(=O)CC(O)CC(N)=O,CS(=O)(=O)CC(O)[CH-]C(N)=O,15.381
cyano,N#CCC(O)CC(N)=O,N#CCC(O)[CH-]C(N)=O,15.467
carbamoyl,NC(=O)CC(O)CC(N)=O,NC(=O)[CH-]C(O)CC(N)=O,15.518
bromo,NC(=O)CC(O)CBr,NC(=O)[CH-]C(O)CBr,15.555
trifluoromethyl,NC(=O)CC(O)CC(F)(F)F,NC(=O)[CH-]C(O)CC(F)(F)F,15.594
chloro,NC(=O)CC(O)CCl,NC(=O)[CH-]C(O)CCl,15.609
formyl,NC(=O)CC(O)CC=O,NC(=O)[CH-]C(O)CC=O,15.610
mercapto,NC(=O)CC(O)CS,NC(=O)[CH-]C(O)CS,15.624
hydroxy,NC(=O)CC(O)CO,NC(=O)[CH-]C(O)CO,15.630
acetyl,CC(=O)CC(O)CC(N)=O,CC(=O)CC(O)[CH-]C(N)=O,15.640
hydroxymethyl,NC(=O)CC(O)CCO,NC(=O)[CH-]C(O)CCO,15.641
acetamido,CC(=O)NCC(O)CC(N)=O,CC(=O)NCC(O)[CH-]C(N)=O,15.654
fluoro,NC(=O)CC(O)CF,NC(=O)[CH-]C(O)CF,15.685
methylthio,CSCC(O)CC(N)=O,CSCC(O)[CH-]C(N)=O,15.706
acetoxy,CC(=O)OCC(O)CC(N)=O,CC(=O)OCC(O)[CH-]C(N)=O,15.727
amino,NCC(O)CC(N)=O,NCC(O)[CH-]C(N)=O,15.741
methoxycarbonyl,COC(=O)CC(O)CC(N)=O,COC(=O)CC(O)[CH-]C(N)=O,15.788
ethynyl,C#CCC(O)CC(N)=O,C#CCC(O)[CH-]C(N)=O,15.791
phenyl,NC(=O)CC(O)Cc1ccccc1,NC(=O)[CH-]C(O)Cc1ccccc1,15.791
benzyl,NC(=O)CC(O)CCc1ccccc1,NC(=O)[CH-]C(O)CCc1ccccc1,15.808
methoxy,COCC(O)CC(N)=O,COCC(O)[CH-]C(N)=O,15.816
tert-butyl,CC(C)(C)CC(O)CC(N)=O,CC(C)(C)CC(O)[CH-]C(N)=O,15.839
cyclopropyl,NC(=O)CC(O)CC1CC1,NC(=O)[CH-]C(O)CC1CC1,15.860
ethyl,CCCC(O)CC(N)=O,CCCC(O)[CH-]C(N)=O,15.872
vinyl,C=CCC(O)CC(N)=O,C=CCC(O)[CH-]C(N)=O,15.876
isopropyl,CC(C)CC(O)CC(N)=O,CC(C)CC(O)[CH-]C(N)=O,15.876
methyl,CCC(O)CC(N)=O,CCC(O)[CH-]C(N)=O,15.899
aminomethyl,NCCC(O)CC(N)=O,NCCC(O)[CH-]C(N)=O,15.913
H,CC(O)CC(N)=O,CC(O)[CH-]C(N)=O,15.923
dimethylamino,CN(C)CC(O)CC(N)=O,CN(C)CC(O)[CH-]C(N)=O,15.924

Proton affinity:

substituent,molecule,product,proton affinity (eV)
nitro,CC(=O)Nc1cnc([N+](=O)[O-])cn1,CC(=O)Nc1cnc([N+](=O)[O-])c[nH+]1,9.013
trifluoromethyl,CC(=O)Nc1cnc(C(F)(F)F)cn1,CC(=O)Nc1cnc(C(F)(F)F)c[nH+]1,9.203
methylsulfonyl,CC(=O)Nc1cnc(S(C)(=O)=O)cn1,CC(=O)Nc1cnc(S(C)(=O)=O)c[nH+]1,9.231
carboxy,CC(=O)Nc1cnc(C(=O)O)cn1,CC(=O)Nc1cnc(C(=O)O)c[nH+]1,9.268
carbamoyl,CC(=O)Nc1cnc(C(N)=O)cn1,CC(=O)Nc1cnc(C(N)=O)c[nH+]1,9.431
methoxycarbonyl,COC(=O)c1cnc(NC(C)=O)cn1,COC(=O)c1c[nH+]c(NC(C)=O)cn1,9.479
mercapto,CC(=O)Nc1cnc(S)cn1,CC(=O)Nc1cnc(S)c[nH+]1,9.509
acetoxy,CC(=O)Nc1cnc(OC(C)=O)cn1,CC(=O)Nc1cnc(OC(C)=O)c[nH+]1,9.565
methylthio,CSc1cnc(NC(C)=O)cn1,CSc1c[nH+]c(NC(C)=O)cn1,9.630
methoxy,COc1cnc(NC(C)=O)cn1,COc1c[nH+]c(NC(C)=O)cn1,9.640
hydroxymethyl,CC(=O)Nc1cnc(CO)cn1,CC(=O)Nc1cnc(CO)c[nH+]1,9.679
ethyl,CCc1cnc(NC(C)=O)cn1,CCc1c[nH+]c(NC(C)=O)cn1,9.692
isopropyl,CC(=O)Nc1cnc(C(C)C)cn1,CC(=O)Nc1cnc(C(C)C)c[nH+]1,9.714
tert-butyl,CC(=O)Nc1cnc(C(C)(C)C)cn1,CC(=O)Nc1cnc(C(C)(C)C)c[nH+]1,9.761
amino,CC(=O)Nc1cnc(N)cn1,CC(=O)Nc1cnc(N)c[nH+]1,9.773
benzyl,CC(=O)Nc1cnc(Cc2ccccc2)cn1,CC(=O)Nc1cnc(Cc2ccccc2)c[nH+]1,9.778
aminomethyl,CC(=O)Nc1cnc(CN)cn1,CC(=O)Nc1cnc(CN)c[nH+]1,9.786
dimethylamino,CC(=O)Nc1cnc(N(C)C)cn1,CC(=O)Nc1cnc(N(C)C)c[nH+]1,9.954